## Computed geometry (isolated molecules, Å, at the energy minimum)

### COCCOCOCBr, C5H11BrO3

Rotational constants (GHz): 1.828, 0.547, 0.462

20
COCCOCOCBr
H 1.734 -0.156 -0.335
H 0.569 0.199 2.454
H -1.691 -2.186 1.326
H -0.753 -0.780 -1.203
H -1.299 -1.136 2.701
O 0.325 0.646 -2.229
H -1.571 -0.425 1.095
O 0.204 -1.491 1.317
H 1.969 -0.807 2.049
O 0.135 1.098 0.055
H -0.717 2.197 -1.368
C -0.638 -0.336 -2.187
H 2.086 1.223 0.733
Br -2.439 0.340 -2.641
H -0.407 -1.065 -2.951
C -1.163 -1.285 1.627
H 1.082 2.266 -1.357
C 1.339 0.465 0.471
C 0.203 1.635 -1.223
C 1.032 -0.401 1.665

### C=C[C@@H]1CCCC[C@@H](P(C)C)N1, C10H20NP

Rotational constants (GHz): 1.022, 0.654, 0.463

32
C=C[C@@H]1CCCC[C@@H](P(C)C)N1
H 3.150 -0.610 -0.560
H -3.801 0.150 -1.597
H -2.579 -1.121 -1.673
H 1.198 -1.611 2.222
H -0.910 -0.534 2.655
H 1.954 -2.292 -2.043
C -0.678 -0.146 0.545
C -2.689 1.856 0.631
H 2.301 1.086 1.317
H -2.451 2.167 1.648
C 0.834 -0.503 -2.239
N 0.030 0.769 -0.349
H 0.131 0.036 -2.863
H 3.258 -0.311 1.748
H -2.092 0.578 -1.874
C -0.212 -0.011 1.998
H 1.821 -1.600 -0.011
C -2.769 -0.097 -1.350
H 0.905 -2.142 -3.549
H -0.276 1.050 2.267
H -3.723 2.139 0.434
H 0.265 1.608 0.163
C 1.254 -1.708 -2.623
H -2.041 2.375 -0.076
H 1.786 1.126 -1.322
C 1.201 -0.518 2.275
H -0.495 -1.168 0.195
C 2.294 -0.008 1.336
P -2.536 0.032 0.463
C 2.170 -0.567 -0.081
C 1.238 0.238 -0.992
H 1.461 -0.262 3.304